Weakest bonds of unstable molecules (calculated, isolated molecules, 298.15 K, ±2 kJ/mol)

molecule	weakest bond	bond dissociation enthalpy (kJ/mol)
NC(=O)CC(O)CC(=O)OO	O-O	198
CC(=O)ONC(=O)N[N+](=O)[O-]	N-N	202